**Calculated electron affinities of radicals (isolated molecules, 298.15 K, machine-learned potential, ±0.02 eV)**

| radical | anion | electron affinity (eV) |
| --- | --- | --- |
| [O]c1ccc2cc(F)oc2c1 | [O-]c1ccc2cc(F)oc2c1 | 2.318 |
| [CH2]S(=O)(=O)c1ccc2cccnc2c1 | [CH2-]S(=O)(=O)c1ccc2cccnc2c1 | 2.528 |